Reaction enthalpies from bond strengths (calculated, gas phase, 298.15 K, bond dissociation enthalpies in kJ/mol, ±1.8 kJ/mol):

NC1CCO1 + chloromethane (CCl) → methane (C) + NC1(Cl)CCO1: ΔH -40 kJ/mol
  broken: H-C in NC1CCO1 403, C-Cl in chloromethane (CCl) 350
  formed: H-C in methane (C) 438, C-Cl in NC1(Cl)CCO1 355